Reaction enthalpies from bond strengths, calculated (isolated molecules, 298.15 K, bond dissociation enthalpies in kcal/mol, from a machine-learned potential, ±0.5 kcal/mol):

c1cc2cnoc2nn1 + ClCl → Cl + Clc1cnnc2oncc12; broken H-C in c1cc2cnoc2nn1 112.2, Cl-Cl in ClCl 57.8; formed H-Cl in Cl 103.0, C-Cl in Clc1cnnc2oncc12 94.8; ΔH 170.0 - 197.8 = -27.8 kcal/mol

OCC(CO)CC1CCC1 + BrBr → OCC(Br)CC1CCC1 + OCBr; broken C-C in OCC(CO)CC1CCC1 86.9, Br-Br in BrBr 46.0; formed C-Br in OCC(Br)CC1CCC1 73.7, C-Br in OCBr 68.7; ΔH 132.9 - 142.4 = -9.5 kcal/mol